Computed bond dissociation enthalpies of CN(C=O)CO (gas phase, 298.15 K, machine-learned potential, ±0.4 kcal/mol)

bond: radicals formed; bond dissociation enthalpy (kcal/mol)
- C-N: [CH3] (methyl radical) + O=C[N]CO; 93.2
- C-N: C[N]CO + [CH]=O (formyl radical); 94.6
- C-N: C[N]C=O + [CH2]O; 94.6
- C-O: [CH2]N(C)C=O + [OH] (hydroxyl radical); 91.4
- C-H: [CH2]N(C=O)CO + [H] (hydrogen atom); 94.1
- C-H: CN([C]=O)CO + [H] (hydrogen atom); 95.1
- C-H: CN([CH]O)C=O + [H] (hydrogen atom); 96.9
- O-H: CN(C=O)C[O] + [H] (hydrogen atom); 107.2